## Bond strengths (calculated, gas phase, 298.15 K, from a machine-learned potential, ±2 kJ/mol)

### CSc1cncc(C2CC2)c1

| bond | radicals formed | bond dissociation enthalpy (kJ/mol) |
| --- | --- | --- |
| C-C | CSc1c[c]cnc1 + [CH]1CC1 | 473.7 |
| C-H | CSc1[c]c(C2CC2)cnc1 + hydrogen atom, [H] | 464.9 |
| C-H | CSc1cncc(C2[CH]C2)c1 + hydrogen atom, [H] | 456.3 |
| C-H | CSc1cn[c]c(C2CC2)c1 + hydrogen atom, [H] | 445.6 |
| C-H | CSc1[c]ncc(C2CC2)c1 + hydrogen atom, [H] | 445.4 |
| C-H | CSc1cncc([C]2CC2)c1 + hydrogen atom, [H] | 411.2 |
| C-H | [CH2]Sc1cncc(C2CC2)c1 + hydrogen atom, [H] | 397.7 |
| C-S | C[S] + [c]1cncc(C2CC2)c1 | 361.0 |
| C-S | methyl radical, [CH3] + [S]c1cncc(C2CC2)c1 | 281.3 |

### O=C(O)c1cccc(CCO)c1

| bond | radicals formed | bond dissociation enthalpy (kJ/mol) |
| --- | --- | --- |
| C-H | O=C(O)c1[c]ccc(CCO)c1 + hydrogen atom, [H] | 477.6 |
| C-H | O=C(O)c1[c]c(CCO)ccc1 + hydrogen atom, [H] | 475.8 |
| C-H | O=C(O)c1c[c]cc(CCO)c1 + hydrogen atom, [H] | 472.8 |
| C-H | O=C(O)c1cc[c]c(CCO)c1 + hydrogen atom, [H] | 472.4 |
| C-O | O=[C]c1cccc(CCO)c1 + hydroxyl radical, [OH] | 458.8 |
| O-H | [O]C(=O)c1cccc(CCO)c1 + hydrogen atom, [H] | 458.5 |
| C-C | O=[C]O + OCCc1c[c]ccc1 | 446.4 |
| O-H | [O]CCc1cccc(C(=O)O)c1 + hydrogen atom, [H] | 442.4 |
| C-C | O=C(O)c1c[c]ccc1 + [CH2]CO | 436.7 |
| C-O | [CH2]Cc1cccc(C(=O)O)c1 + hydroxyl radical, [OH] | 399.6 |
| C-H | O=C(O)c1cccc(C[CH]O)c1 + hydrogen atom, [H] | 399.4 |
| C-H | O=C(O)c1cccc([CH]CO)c1 + hydrogen atom, [H] | 379.3 |
| C-C | [CH2]c1cccc(C(=O)O)c1 + [CH2]O | 317.0 |

### CCCC(=O)Nc1cccc(SC)c1

| bond | radicals formed | bond dissociation enthalpy (kJ/mol) |
| --- | --- | --- |
| C-H | CCCC(=O)Nc1cc[c]c(SC)c1 + hydrogen atom, [H] | 477.3 |
| C-H | CCCC(=O)Nc1[c]ccc(SC)c1 + hydrogen atom, [H] | 476.0 |
| C-H | CCCC(=O)Nc1c[c]cc(SC)c1 + hydrogen atom, [H] | 471.8 |
| C-H | CCCC(=O)Nc1[c]c(SC)ccc1 + hydrogen atom, [H] | 468.6 |
| C-N | CCCC([NH])=O + CSc1c[c]ccc1 | 463.3 |
| C-H | [CH2]CCC(=O)Nc1cccc(SC)c1 + hydrogen atom, [H] | 425.3 |
| C-H | C[CH]CC(=O)Nc1cccc(SC)c1 + hydrogen atom, [H] | 415.7 |
| N-H | CCCC(=O)[N]c1cccc(SC)c1 + hydrogen atom, [H] | 402.1 |
| C-H | [CH2]Sc1cccc(NC(=O)CCC)c1 + hydrogen atom, [H] | 395.3 |
| C-H | CC[CH]C(=O)Nc1cccc(SC)c1 + hydrogen atom, [H] | 391.9 |
| C-C | methyl radical, [CH3] + [CH2]CC(=O)Nc1cccc(SC)c1 | 374.6 |
| C-C | [CH2]CC + CSc1cccc(N[C]=O)c1 | 367.3 |
| C-S | CCCC(=O)Nc1c[c]ccc1 + C[S] | 364.3 |
| C-C | ethyl radical, [CH2]C + [CH2]C(=O)Nc1cccc(SC)c1 | 357.0 |
| C-N | CCC[C]=O + CSc1cccc([NH])c1 | 350.4 |
| C-S | CCCC(=O)Nc1cccc([S])c1 + methyl radical, [CH3] | 284.6 |